Geometry and vibrations of CS[C@H](CCO)c1ccccc1, C10H14OS, calculated (gas phase, Å, at the energy minimum)

Vibrational wavenumbers, cm⁻¹: 40, 47, 63, 97, 128, 160, 177, 203, 237, 252, 294, 335, 405, 411, 489, 543, 578, 626, 711, 729, 746, 775, 846, 861, 882, 914, 938, 979, 984, 989, 1006, 1018, 1048, 1076, 1080, 1102, 1111, 1172, 1181, 1197, 1227, 1231, 1267, 1297, 1330, 1349, 1355, 1378, 1389, 1456, 1474, 1480, 1488, 1491, 1527, 1530, 1632, 1650, 3014, 3041, 3042, 3057, 3073, 3098, 3128, 3146, 3173, 3177, 3187, 3195, 3206, 3858
Zero-point energy: 137.8 kcal/mol
Entropy at 298.15 K (vibrations below 60 cm^-1 counted as 60): 472.7 J/(mol K)
Rotational constants (GHz): 0.894, 0.701, 0.490

26
CS[C@H](CCO)c1ccccc1 C10H14OS
H -2.590 -1.006 0.877
H 0.919 -1.625 1.062
S -1.970 1.300 1.206
C 0.515 2.062 0.488
C -0.256 0.796 0.868
H 0.161 0.405 1.795
C -2.655 -0.290 1.694
H 3.455 1.050 1.285
C 0.604 -2.457 -0.895
H 0.413 2.794 1.290
C 0.490 -1.469 0.081
H 1.114 -3.382 -0.667
H 0.082 2.498 -0.416
C -0.168 -0.272 -0.191
C 0.062 -2.253 -2.157
O 2.537 1.271 1.446
C -0.715 -0.078 -1.461
H -3.700 -0.122 1.943
H -1.028 -0.896 -3.416
H 2.481 2.724 -0.039
H 0.148 -3.017 -2.917
H -2.138 -0.679 2.569
C 1.983 1.792 0.243
H -1.250 0.838 -1.674
H 2.102 1.076 -0.575
C -0.599 -1.059 -2.438